Bond strengths, computed (isolated molecules, 298.15 K, from a machine-learned potential, ±0.5 kcal/mol)

C=CC1CCCCC(CCCc2csc(Br)c2)CO1

bond  radicals formed                           bond dissociation enthalpy (kcal/mol)
C-C   [CH]=C + Brc1cc(CCCC2CCCC[CH]OC2)cs1      97.9
C-C   C=CC1CCCC[CH]CO1 + [CH2]CCc1csc(Br)c1     88.2
C-C   [CH2]C1CCCCC(C=C)OC1 + [CH2]Cc1csc(Br)c1  91.4
C-C   [CH2]CC1CCCCC(C=C)OC1 + [CH2]c1csc(Br)c1  79.1
C-C   [CH2]CCC1CCCCC(C=C)OC1 + Brc1c[c]cs1      107.7
C-Br  C=CC1CCCCC(CCCc2c[c]sc2)CO1 + [Br]        84.6
C-H   [CH]=CC1CCCCC(CCCc2csc(Br)c2)CO1 + [H]    111.6
C-H   C=[C]C1CCCCC(CCCc2csc(Br)c2)CO1 + [H]     108.9
C-H   C=C[C]1CCCCC(CCCc2csc(Br)c2)CO1 + [H]     81.0
C-H   C=CC1[CH]CCCC(CCCc2csc(Br)c2)CO1 + [H]    99.3
C-H   C=CC1C[CH]CCC(CCCc2csc(Br)c2)CO1 + [H]    96.1
C-H   C=CC1CC[CH]CC(CCCc2csc(Br)c2)CO1 + [H]    95.6
C-H   C=CC1CCC[CH]C(CCCc2csc(Br)c2)CO1 + [H]    96.8
C-H   C=CC1CCCC[C](CCCc2csc(Br)c2)CO1 + [H]     95.9
C-H   C=CC1CCCCC([CH]CCc2csc(Br)c2)CO1 + [H]    97.4
C-H   C=CC1CCCCC(C[CH]Cc2csc(Br)c2)CO1 + [H]    97.2
C-H   C=CC1CCCCC(CC[CH]c2csc(Br)c2)CO1 + [H]    88.1
C-H   C=CC1CCCCC(CCCc2[c]sc(Br)c2)CO1 + [H]     117.6
C-H   C=CC1CCCCC(CCCc2[c]c(Br)sc2)CO1 + [H]     116.5
C-H   C=CC1CCCCC(CCCc2csc(Br)c2)[CH]O1 + [H]    96.7

C=CC1CCCCNC1

bond  radicals formed        bond dissociation enthalpy (kcal/mol)
C-C   [CH]=C + [CH]1CCCCNC1  97.5
C-H   [CH]=CC1CCCCNC1 + [H]  110.8
C-H   C=[C]C1CCCCNC1 + [H]   107.8
C-H   C=C[C]1CCCCNC1 + [H]   81.6
C-H   C=CC1[CH]CCCNC1 + [H]  96.9
C-H   C=CC1C[CH]CCNC1 + [H]  97.2
C-H   C=CC1CC[CH]CNC1 + [H]  97.4
C-H   C=CC1CCC[CH]NC1 + [H]  90.8
N-H   C=CC1CCCC[N]C1 + [H]   94.4
C-H   C=CC1[CH]NCCCC1 + [H]  90.6

C=CC1CCCCS1

bond  radicals formed       bond dissociation enthalpy (kcal/mol)
C-C   [CH]=C + [CH]1CCCCS1  93.8
C-H   [CH]=CC1CCCCS1 + [H]  111.3
C-H   C=[C]C1CCCCS1 + [H]   109.0
C-H   C=C[C]1CCCCS1 + [H]   80.9
C-H   C=CC1[CH]CCCS1 + [H]  98.3
C-H   C=CC1C[CH]CCS1 + [H]  99.0
C-H   C=CC1CC[CH]CS1 + [H]  98.3
C-H   C=CC1CCC[CH]S1 + [H]  93.1

C=CC1CCCNC1

bond  radicals formed       bond dissociation enthalpy (kcal/mol)
C-C   [CH]=C + [CH]1CCCNC1  101.0
C-H   [CH]=CC1CCCNC1 + [H]  111.4
C-H   C=[C]C1CCCNC1 + [H]   107.7
C-H   C=C[C]1CCCNC1 + [H]   84.7
C-H   C=CC1[CH]CCNC1 + [H]  99.5
C-H   C=CC1C[CH]CNC1 + [H]  100.0
C-H   C=CC1CC[CH]NC1 + [H]  92.0
N-H   C=CC1CCC[N]C1 + [H]   95.1
C-H   C=CC1[CH]NCCC1 + [H]  91.9